# Computed tautomeric equilibria (isolated molecules, 298.15 K, from a machine-learned potential, ±0.4 kcal/mol)

| tautomer A | tautomer B | ΔH (A to B) (kcal/mol) | ΔG (A to B) (kcal/mol) | B at equilibrium (%) |
| --- | --- | --- | --- | --- |
| OOC(O)=CCF | O=C(CCF)OO | -25.9 | -25.4 | >99 |
| OOC(O)=CF | O=C(CF)OO | -24.6 | -24.3 | >99 |
| O=CC(O)OO | O=C(CO)OO | -13.9 | -14.2 | >99 |
| OC=C(O)OO | O=C(CO)OO | -23.1 | -22.9 | >99 |
| OOC(O)=CS | O=C(CS)OO | -22.4 | -22.2 | >99 |
| OOC(O)C=S | O=C(CS)OO | -25.1 | -25.3 | >99 |
| [O-][N+](O)=C=C(O)OO | O=C(C[N+](=O)[O-])OO | -56.6 | -57.6 | >99 |
| O=C(C=[N+]([O-])O)OO | O=C(C[N+](=O)[O-])OO | -5.6 | -6.8 | >99 |
| O=[N+]([O-])C=C(O)OO | O=C(C[N+](=O)[O-])OO | -11.9 | -12.7 | >99 |
| O=C(O)CC=C(O)OO | O=C(O)CCC(=O)OO | -24.3 | -24.4 | >99 |
| O=C(CC=C(O)O)OO | O=C(O)CCC(=O)OO | -22.6 | -23.2 | >99 |
| OOC(O)=CC=C(O)O | O=C(O)CCC(=O)OO | -45.6 | -45.0 | >99 |
| CC(=O)OOC(O)C=O | CC(=O)OOC(=O)CO | -13.9 | -15.1 | >99 |
| C=C(O)OOC(=O)CO | CC(=O)OOC(=O)CO | -23.3 | -24.4 | >99 |
| C=C(O)OOC(O)C=O | CC(=O)OOC(=O)CO | -37.7 | -39.4 | >99 |
| CC(=O)OOC(O)C=S | CC(=O)OOC(=O)CS | -23.9 | -24.5 | >99 |
| C=C(O)OOC(O)C=S | CC(=O)OOC(=O)CS | -44.8 | -46.5 | >99 |